# Calculated proton affinities (isolated molecules, 298.15 K, machine-learned potential, ±2 kJ/mol)

## O=[N+]([O-])c1c[nH]c(CO)n1

{"ion_formed": "O=[N+]([O-])c1c[nH]c(CO)[nH+]1", "atom": "N", "proton_affinity_kj_per_mol": 896}

## O=[N+]([O-])c1c[nH]c(Cc2ccccc2)n1

{"ion_formed": "O=[N+]([O-])c1c[nH]c(Cc2ccccc2)[nH+]1", "atom": "N", "proton_affinity_kj_per_mol": 917}